# Computed bonds broken and formed (isolated molecules, 298.15 K, bond dissociation enthalpies in kcal/mol, machine-learned potential, ±0.5 kcal/mol)

COc1ccc(C(C)(C)C)nc1 + ClCl -> COc1cnc(C(C)(C)C)cc1Cl + Cl: ΔH -28.1 kcal/mol
  broken: C-H in COc1ccc(C(C)(C)C)nc1 111.0, Cl-Cl in ClCl 57.8
  formed: C-Cl in COc1cnc(C(C)(C)C)cc1Cl 93.9, H-Cl in Cl 103.0

CCc1cc(C(=O)O)no1 + Br -> O=C(O)c1cc(Br)on1 + CC: ΔH 14.6 kcal/mol
  broken: C-C in CCc1cc(C(=O)O)no1 113.1, Br-H in Br 87.2
  formed: C-Br in O=C(O)c1cc(Br)on1 84.7, C-H in CC 101.0

C=CCC(=N)N + [H][H] -> N + C=CCC=N: ΔH -1.4 kcal/mol
  broken: N-C in C=CCC(=N)N 97.9, H-H in [H][H] 104.1
  formed: N-H in N 107.2, C-H in C=CCC=N 96.2

C=CC=NC#CC + O -> C=CC=NO + C#CC: ΔH 31.3 kcal/mol
  broken: N-C in C=CC=NC#CC 109.5, O-H in O 118.6
  formed: N-O in C=CC=NO 63.4, C-H in C#CC 133.4